**Electron affinities of radicals, computed (isolated molecules, 298.15 K, from a machine-learned potential, ±3 kJ/mol)**

radical: anion; electron affinity (kJ/mol)
OC1CC[N]C2CCC2C1: OC1CC[N-]C2CCC2C1; 126
CC(C)(C)c1cccc(NC(=O)[CH]F)c1: CC(C)(C)c1cccc(NC(=O)[CH-]F)c1; 176
[O]C1CCNC2CCC2C1: [O-]C1CCNC2CCC2C1; 197
FC(F)(F)c1ccc(C2[N]C2CCl)cc1: FC(F)(F)c1ccc(C2[N-]C2CCl)cc1; 200
Cc1cnc(CC[O])o1: Cc1cnc(CC[O-])o1; 200
CC(=O)O[C]1CC(S(C)(=O)=O)CCC1=O: CC(=O)O[C-]1CC(S(C)(=O)=O)CCC1=O; 218
CC(=O)OC1C[C](S(C)(=O)=O)CCC1=O: CC(=O)OC1C[C-](S(C)(=O)=O)CCC1=O; 233
CC(=O)OC1CC(S(C)(=O)=O)C[CH]C1=O: CC(=O)OC1CC(S(C)(=O)=O)C[CH-]C1=O; 234
[CH2]C(=O)OC1CC(S(C)(=O)=O)CCC1=O: [CH2-]C(=O)OC1CC(S(C)(=O)=O)CCC1=O; 247
[CH2]S(=O)(=O)c1cc(C2CC2)n[nH]1: [CH2-]S(=O)(=O)c1cc(C2CC2)n[nH]1; 256
[CH2]S(=O)(=O)C1CCC(=O)C(OC(C)=O)C1: [CH2-]S(=O)(=O)C1CCC(=O)C(OC(C)=O)C1; 262
COC(=O)c1cccc2ccc([S])nc12: COC(=O)c1cccc2ccc([S-])nc12; 290
CC(C)(C)c1cccc([N]C(=O)CF)c1: CC(C)(C)c1cccc([N-]C(=O)CF)c1; 291
C#CC1=CC(CC)=N[N]1: C#Cc1cc(CC)n[n-]1; 291
[C]#Cc1cc(CC)n[nH]1: [C-]#Cc1cc(CC)n[nH]1; 320
CS(=O)(=O)C1=CC(C2CC2)=N[N]1: CS(=O)(=O)c1cc(C2CC2)n[n-]1; 346